Acidities (calculated, gas phase, 298.15 K, from a machine-learned potential, ±2 kJ/mol)

O=C(O)CC(O)(O)CC(F)(F)F:

ion formed                   atom  deprotonation enthalpy (kJ/mol)
O=C([O-])CC(O)(O)CC(F)(F)F   O     1358.6
O=C(O)CC([O-])(O)CC(F)(F)F   O     1423.3
O=C(O)[CH-]C(O)(O)CC(F)(F)F  C     1457.0

CN(C)C1CC(C(N)=O)CCC1=O:

ion formed                   atom  deprotonation enthalpy (kJ/mol)
CN(C)C1CC(C([NH-])=O)CCC1=O  N     1479.0
CN(C)[C-]1CC(C(N)=O)CCC1=O   C     1496.5
CN(C)C1CC(C(N)=O)C[CH-]C1=O  C     1497.5
CN(C)C1C[C-](C(N)=O)CCC1=O   C     1526.7

COC(=O)COC(=O)CC1CC1:

ion formed                atom  deprotonation enthalpy (kJ/mol)
COC(=O)[CH-]OC(=O)CC1CC1  C     1521.0
COC(=O)COC(=O)[CH-]C1CC1  C     1523.5

CC(=O)C1CC(O)CO1:

ion formed           atom  deprotonation enthalpy (kJ/mol)
CC(=O)C1CC([O-])CO1  O     1511.0
CC(=O)[C-]1CC(O)CO1  C     1532.1

CN(C)c1cnc[nH]1:

ion formed       atom  deprotonation enthalpy (kJ/mol)
CN(C)c1cnc[n-]1  N     1451.3

OC1CN(S)CCO1:

ion formed       atom  deprotonation enthalpy (kJ/mol)
OC1CN([S-])CCO1  S     1438.7
[O-]C1CN(S)CCO1  O     1507.6

C=CC1NCN(C#N)CC1C(C)(C)CN:

ion formed                    atom  deprotonation enthalpy (kJ/mol)
C=CC1[N-]CN(C#N)CC1C(C)(C)CN  N     1520.8

C#Cc1ccc(C2CC2)nn1:

ion formed             atom  deprotonation enthalpy (kJ/mol)
[C-]#Cc1ccc(C2CC2)nn1  C     1529.8